# Deprotonation enthalpies of CSC1CCC(C(C)=O)C1, calculated (isolated molecules, 298.15 K, ±0.02 eV)

ion formed	atom	deprotonation enthalpy (eV)
[CH2-]C(=O)C1CCC(SC)C1	C	15.666
CSC1CC[C-](C(C)=O)C1	C	15.787